Bond lengths and angles (computed, gas phase, atoms numbered as in the SMILES, hydrogens last)

O/C(=C/C1CC1)COc1ccccc1:

bond: length (Å)
O1-C2: 1.369
C2=C3: 1.334
C3-C4: 1.474
C4-C5: 1.508
C5-C6: 1.499
C2-C7: 1.500
C7-O8: 1.426
O8-C9: 1.372
C9:C10: 1.394
C10:C11: 1.385
C11:C12: 1.394
C12:C13: 1.386
C13:C14: 1.395
C6-C4: 1.512
C14:C9: 1.391
O1-H15: 0.963
C3-H16: 1.085
C4-H17: 1.080
C5-H18: 1.079
C5-H19: 1.080
C6-H20: 1.080
C6-H21: 1.079
C7-H22: 1.090
C7-H23: 1.088
C10-H24: 1.081
C11-H25: 1.081
C12-H26: 1.080
C13-H27: 1.081
C14-H28: 1.079

angle: value (degrees)
O1-C2-C3: 119.9
O1-C2-C7: 113.7
C3-C2-C7: 126.3
C2-C3-C4: 126.2
C3-C4-C5: 118.8
C3-C4-C6: 118.4
C5-C4-C6: 59.5
C4-C5-C6: 60.4
C5-C6-C4: 60.1
C2-C7-O8: 111.0
C7-O8-C9: 117.5
O8-C9-C10: 115.2
O8-C9-C14: 124.5
C10-C9-C14: 120.4

O/C(=C\C1CC1)COc1ccccc1:

bond: length (Å)
O1-C2: 1.368
C2=C3: 1.334
C3-C4: 1.470
C4-C5: 1.509
C5-C6: 1.499
C2-C7: 1.491
C7-O8: 1.425
O8-C9: 1.365
C9:C10: 1.395
C10:C11: 1.385
C11:C12: 1.394
C12:C13: 1.386
C13:C14: 1.395
C6-C4: 1.509
C14:C9: 1.391
O1-H15: 0.962
C3-H16: 1.083
C4-H17: 1.079
C5-H18: 1.079
C5-H19: 1.080
C6-H20: 1.080
C6-H21: 1.079
C7-H22: 1.090
C7-H23: 1.095
C10-H24: 1.080
C11-H25: 1.081
C12-H26: 1.080
C13-H27: 1.081
C14-H28: 1.079

angle: value (degrees)
O1-C2-C3: 121.4
O1-C2-C7: 114.8
C3-C2-C7: 123.7
C2-C3-C4: 124.4
C3-C4-C5: 119.0
C3-C4-C6: 119.1
C5-C4-C6: 59.5
C4-C5-C6: 60.2
C5-C6-C4: 60.2
C2-C7-O8: 106.7
C7-O8-C9: 117.3
O8-C9-C10: 115.7
O8-C9-C14: 124.0
C10-C9-C14: 120.3